Vibrations of C=Cc1cncc([N+](=O)[O-])c1, C7H6N2O2 (calculated, gas phase, harmonic)

Frequencies (harmonic, cm-1): 35, 51, 155, 158, 214, 288, 395, 423, 446, 450, 509, 585, 662, 676, 726, 765, 812, 933, 936, 940, 954, 986, 1015, 1040, 1070, 1126, 1169, 1254, 1271, 1325, 1343, 1386, 1438, 1472, 1499, 1588, 1619, 1653, 1684, 3158, 3165, 3169, 3223, 3228, 3252
Zero-point energy: 77.6 kcal/mol
Entropy at 298.15 K (vibrations below 60 cm^-1 counted as 60): 401.0 J/(mol K)
Rotational constants (GHz): 2.009, 0.816, 0.580